**Geometry and vibrations (computed, gas phase, Å, at the energy minimum)**

CSc1nc(O)cn1[C@H](C)CCC(=O)C1CCCCCCC1, C17H28N2O2S:

50
C17H28N2O2S
H -0.612 4.378 -2.116
C -0.797 3.314 -2.240
H 0.122 1.678 0.381
H -0.746 -1.258 4.613
H -1.333 3.126 -3.164
C 2.880 -1.184 -0.902
H -2.335 -2.337 3.294
H -3.640 -1.451 1.524
H -1.923 2.391 1.024
C 0.295 0.882 -2.485
H 4.487 -0.063 -2.829
C 0.185 -0.962 2.696
C 1.876 0.008 1.106
H 0.914 -1.514 -0.056
H 1.063 -1.292 3.257
S 0.824 2.535 -2.291
C -1.684 1.452 1.528
H -1.496 1.722 2.567
C -2.332 -1.249 3.192
O 2.807 0.787 1.107
C -0.972 -0.738 3.681
C 2.539 -0.092 -1.913
N -0.923 0.499 -2.837
H 2.228 -2.066 0.951
C 3.445 -0.155 -3.133
C -2.711 -0.924 1.751
H 0.823 -2.300 -2.556
H 3.889 -0.982 -0.543
C -0.847 -0.859 -2.899
H -3.112 -0.878 3.862
C -2.914 0.548 1.414
N 1.134 -0.164 -2.309
H -3.714 0.955 2.038
H 2.907 -2.152 -1.409
H -2.631 -0.983 -3.425
C 0.611 0.279 1.898
H 0.873 1.068 2.608
H -1.370 2.931 -1.399
C 1.922 -1.261 0.277
O -1.926 -1.604 -3.225
H -1.029 0.318 3.943
H -0.665 0.139 0.137
H -0.065 -1.782 2.019
H -1.966 -1.350 1.073
H 3.214 0.652 -3.826
C -0.404 0.876 0.904
H -3.272 0.601 0.382
H 3.319 -1.104 -3.653
C 0.404 -1.314 -2.595
H 2.657 0.873 -1.420

Vibrational wavenumbers, cm⁻¹: 13, 19, 36, 49, 64, 68, 93, 112, 119, 134, 152, 164, 174, 199, 212, 216, 229, 237, 252, 274, 294, 302, 317, 323, 336, 339, 395, 408, 414, 448, 469, 484, 512, 548, 553, 584, 597, 647, 681, 690, 714, 714, 740, 763, 780, 784, 808, 827, 837, 868, 895, 921, 962, 970, 979, 986, 1000, 1008, 1019, 1029, 1036, 1049, 1075, 1098, 1111, 1114, 1127, 1136, 1140, 1151, 1156, 1176, 1199, 1207, 1215, 1244, 1250, 1256, 1271, 1293, 1299, 1320, 1330, 1339, 1352, 1356, 1358, 1366, 1385, 1388, 1397, 1398, 1401, 1403, 1405, 1407, 1414, 1415, 1417, 1463, 1464, 1472, 1479, 1483, 1484, 1488, 1494, 1496, 1497, 1499, 1501, 1506, 1515, 1528, 1660, 1757, 3015, 3017, 3020, 3023, 3032, 3035, 3038, 3038, 3040, 3045, 3049, 3054, 3056, 3058, 3068, 3069, 3075, 3076, 3083, 3089, 3102, 3106, 3121, 3127, 3154, 3167, 3293, 3824
Zero-point energy: 1148 kJ/mol
Entropy at 298.15 K (vibrations below 60 cm^-1 counted as 60): 666.3 J/(mol K)
Rotational constants (GHz): 0.330, 0.204, 0.178

CSc1nc(Oc2cc(CN)ccc2C)n(C(C)C)n1, C14H20N4OS:

40
C14H20N4OS
H 1.764 2.802 3.261
H -0.278 -2.651 -3.522
H -2.782 0.455 -0.626
N 1.176 0.937 1.395
H 1.018 2.642 0.307
C 1.592 2.315 1.174
C -2.258 -0.231 -1.279
H 1.772 -0.101 -2.044
C -0.830 -1.967 -2.891
H -4.874 -0.753 -1.258
C -2.219 -1.957 -2.933
C -0.121 -1.114 -2.048
H 1.521 4.200 2.202
S 1.300 -2.357 3.279
H 1.726 -1.561 -1.060
H -4.587 -0.276 -4.124
N -4.966 -0.057 -3.212
H 1.787 -1.688 -2.821
H -4.849 -2.000 -2.489
C -2.953 -1.084 -2.134
N 0.262 -1.053 1.156
H 3.649 1.979 1.702
N 1.656 0.199 2.448
H 3.386 3.386 0.659
H 1.974 -0.795 4.978
H -4.625 0.870 -2.986
H 3.348 -1.306 3.977
C 1.235 3.165 2.382
H 2.665 -2.422 5.185
C 1.377 -1.116 -1.992
C -0.877 -0.262 -1.248
H 0.165 3.128 2.581
C 0.367 0.161 0.667
O -0.230 0.664 -0.420
H 3.306 1.753 -0.018
H -2.739 -2.639 -3.595
C 2.438 -1.635 4.470
C 1.077 -0.971 2.250
C 3.078 2.360 0.857
C -4.456 -1.017 -2.229

Vibrational wavenumbers, cm⁻¹: 14, 21, 29, 32, 54, 70, 81, 99, 115, 140, 154, 163, 177, 208, 219, 225, 242, 260, 276, 287, 313, 330, 351, 373, 391, 447, 463, 478, 480, 504, 538, 624, 650, 679, 696, 727, 738, 744, 753, 787, 830, 840, 882, 901, 907, 921, 940, 963, 969, 975, 985, 992, 1014, 1022, 1065, 1083, 1097, 1129, 1150, 1161, 1167, 1177, 1218, 1226, 1281, 1305, 1306, 1325, 1328, 1360, 1360, 1372, 1390, 1400, 1407, 1414, 1421, 1448, 1455, 1467, 1486, 1489, 1490, 1498, 1498, 1504, 1508, 1519, 1544, 1555, 1576, 1625, 1666, 1672, 3038, 3045, 3048, 3055, 3058, 3085, 3103, 3104, 3126, 3131, 3132, 3133, 3138, 3155, 3158, 3168, 3183, 3186, 3491, 3574
Zero-point energy: 869 kJ/mol
Entropy at 298.15 K (vibrations below 60 cm^-1 counted as 60): 638.7 J/(mol K)
Rotational constants (GHz): 0.475, 0.167, 0.149

CSc1nc([N+](=O)[O-])c(C=O)cc1CC1CC1, C11H12N2O3S:

29
C11H12N2O3S
S 2.525 0.674 -1.230
H -1.854 0.001 0.781
C -2.902 0.986 -1.619
H -2.091 2.283 -0.030
C 4.039 -0.196 -0.807
H -3.843 0.872 -1.105
H -2.579 0.118 -2.176
C -1.833 1.823 -0.974
H -3.271 3.138 -2.039
C -0.803 -0.250 0.757
H -0.980 -2.748 3.133
H 3.919 -1.264 -0.958
H -2.016 2.374 -3.112
H -0.223 1.036 -2.130
H 4.797 0.199 -1.478
N 1.865 -0.988 0.725
C 0.052 0.359 -0.136
C -0.343 -1.222 1.658
H 4.312 -0.001 0.225
O -2.463 -1.480 2.652
O 2.416 -3.299 2.005
C 1.405 -0.061 -0.109
C -1.324 -1.878 2.564
H 0.259 2.283 -1.010
C -2.560 2.339 -2.180
O 1.266 -2.470 3.654
C 1.006 -1.523 1.570
N 1.617 -2.516 2.481
C -0.394 1.411 -1.115

Vibrational wavenumbers, cm⁻¹: 32, 44, 54, 64, 96, 99, 111, 138, 140, 174, 204, 220, 246, 256, 287, 333, 362, 372, 404, 435, 470, 501, 564, 628, 680, 730, 744, 749, 755, 785, 794, 825, 848, 879, 901, 950, 969, 982, 995, 1011, 1021, 1044, 1056, 1082, 1142, 1151, 1160, 1202, 1212, 1225, 1232, 1279, 1309, 1347, 1362, 1395, 1406, 1423, 1437, 1450, 1466, 1471, 1479, 1479, 1521, 1582, 1602, 1644, 1742, 3010, 3036, 3045, 3065, 3142, 3148, 3158, 3165, 3172, 3212, 3229, 3243
Zero-point energy: 576 kJ/mol
Entropy at 298.15 K (vibrations below 60 cm^-1 counted as 60): 553.6 J/(mol K)
Rotational constants (GHz): 0.507, 0.333, 0.208

CSc1nc([Si@](C)(CN)[C@@H](OC(F)(F)F)SC)no1, C8H14F3N3O2S2Si:

33
C8H14F3N3O2S2Si
H -0.652 4.270 -0.177
H -0.856 -3.096 0.573
Si -0.071 -1.034 -0.507
H 1.141 -2.667 -1.922
H 1.833 -0.956 -3.605
H 2.352 -0.562 -2.114
N 2.601 -0.833 0.278
F -2.716 1.435 -2.882
H 1.745 0.612 5.815
C 1.361 -0.745 0.677
H 0.946 1.137 4.310
C 0.652 -1.701 -2.096
H -0.181 -1.886 -2.778
F -4.222 0.293 -1.848
H -1.997 3.341 -0.863
N 1.523 -0.674 -2.685
H 0.911 -0.577 4.783
C -1.308 -2.138 0.316
H -1.673 -1.675 1.233
N 1.219 -0.426 2.019
O 3.356 -0.541 1.438
F -2.502 -0.693 -2.700
S -0.319 1.960 0.172
H -0.558 0.925 -1.939
C 1.496 0.336 4.794
H -2.161 -2.320 -0.337
C -2.921 0.408 -2.047
C -0.853 0.662 -0.920
O -2.320 0.563 -0.869
H -0.439 3.434 -1.729
C 2.456 -0.316 2.399
C -0.917 3.387 -0.753
S 3.074 0.079 3.963

Vibrational wavenumbers, cm⁻¹: 14, 25, 35, 40, 59, 62, 78, 90, 96, 119, 123, 138, 143, 157, 170, 171, 176, 194, 198, 215, 249, 287, 307, 339, 351, 362, 376, 421, 447, 465, 550, 594, 628, 654, 666, 675, 708, 730, 733, 736, 760, 773, 816, 828, 830, 868, 891, 916, 975, 985, 986, 990, 999, 1004, 1024, 1065, 1109, 1149, 1180, 1230, 1255, 1269, 1294, 1296, 1312, 1348, 1359, 1363, 1367, 1460, 1461, 1467, 1471, 1474, 1477, 1483, 1489, 1521, 1670, 2986, 3039, 3049, 3064, 3066, 3071, 3125, 3132, 3144, 3152, 3167, 3174, 3495, 3581
Zero-point energy: 616 kJ/mol
Entropy at 298.15 K (vibrations below 60 cm^-1 counted as 60): 676.0 J/(mol K)
Rotational constants (GHz): 0.498, 0.160, 0.146

CSc1nc2ncccc2[nH]1, C7H7N3S:

18
C7H7N3S
N -0.734 1.268 0.118
C -1.353 -1.168 -2.589
H -1.909 -1.426 -3.478
H -2.343 0.733 -2.276
C 0.243 0.897 1.010
C -0.382 -2.053 -2.107
H 1.512 -0.025 3.394
S 0.643 1.945 2.337
C -1.599 0.030 -1.929
H 2.744 0.789 2.407
C 1.922 0.935 3.100
H -0.204 -2.982 -2.632
N 0.368 -1.846 -1.023
C -0.823 0.249 -0.805
N 0.787 -0.261 0.750
C 0.135 -0.699 -0.393
H 2.254 1.492 3.973
H -1.260 2.122 0.142

Vibrational wavenumbers, cm⁻¹: 56, 108, 151, 154, 245, 294, 321, 388, 413, 436, 522, 601, 610, 646, 694, 738, 789, 804, 829, 917, 934, 975, 980, 989, 1006, 1057, 1134, 1174, 1223, 1289, 1332, 1360, 1362, 1425, 1440, 1464, 1481, 1504, 1532, 1618, 1666, 3068, 3169, 3176, 3178, 3196, 3214, 3669
Zero-point energy: 355 kJ/mol
Entropy at 298.15 K (vibrations below 60 cm^-1 counted as 60): 401.4 J/(mol K)
Rotational constants (GHz): 3.095, 0.582, 0.492